**Proton affinities of C=COC(F)C=CO (calculated, gas phase, 298.15 K, ±1.9 kJ/mol)**

| ion formed | atom | proton affinity (kJ/mol) |
| --- | --- | --- |
| C=C[OH+]C(F)C=CO | O | 786 |